**Calculated isomers (gas phase, 298.15 K)**

C7H18O2Si (±1.9 kJ/mol)

isomer	relative enthalpy (kJ/mol)
C[Si](C)(C)[C@@H](O)CCCO	0
CC[C@@](O)(OC)[Si](C)(C)C	11
COC[C@@H](O)C[Si](C)(C)C	11
COC[C@@H](CO)[Si](C)(C)C	30
COC(C[Si](C)(C)C)OC	33
COCC[C@@H](O)[Si](C)(C)C	36
CCOCOC[Si](C)(C)C	44
COC(C)(OC)[Si](C)(C)C	57

C13H19F2N4O3PS (±1.4 kJ/mol)

isomer	relative enthalpy (kJ/mol)
CP(C)[C@@H]1C[C@@H](OC(=O)c2cscn2)N[C@H]1/C(=N/O)C(F)(F)CN	0
CP(C)[C@@H]1C[C@@H](OC(=O)c2cscn2)N[C@@H]1/C(=N\O)C(F)(F)CN	10
CP(C)[C@@H]1C[C@@H](OC(=O)c2cscn2)N[C@@H]1/C(=N/O)C(F)(F)CN	20
CP(C)[C@@H]1C[C@H](OC(=O)c2cscn2)N[C@@H]1/C(=N/O)C(F)(F)CN	30

C11H12F3N (±1 kJ/mol)

isomer	relative enthalpy (kJ/mol)
N[C@@H]1CC[C@H]1c1ccc(C(F)(F)F)cc1	0
N[C@@H]1CC[C@@H]1c1ccc(C(F)(F)F)cc1	6

C15H13N3O5 (±4 kJ/mol)

isomer	relative enthalpy (kJ/mol)
CC(=O)c1cccc([C@@H](Nc2cc(C(=O)O)ncn2)C(=O)O)c1	0
CCc1nc(C(=O)O)ccc1/C=C(\C(=O)C(N)=O)c1cocn1	103
CCCC(=O)c1c(N(C#N)C=O)cc(C#N)c(OC)c1C(=O)O	243
C#Cc1c(OC(=O)c2cc(C)n[nH]2)cccc1N(O)C(=O)OC	441

C14H18O3 (±1.1 kJ/mol)

isomer	relative enthalpy (kJ/mol)
CC(C)(C)C(=O)/C=C/[C@@H](O)Oc1ccccc1	0
CC(C)(C)C(=O)/C=C\[C@@H](O)Oc1ccccc1	2

C13H19NS (±1 kJ/mol)

isomer	relative enthalpy (kJ/mol)
C=C[C@@H](C[C@H](C=C)N(C)C)c1cccs1	0
C=C[C@H](C[C@H](C=C)N(C)C)c1cccs1	3

C15H21F2N3O2S2 (±1.4 kJ/mol)

isomer	relative enthalpy (kJ/mol)
O=C([C@@H](F)O[C@]1(F)SCCC[C@@H]1Cc1ncns1)N1CCCCC1	0
O=C([C@@H](F)O[C@@]1(F)SCCC[C@@H]1Cc1ncns1)N1CCCCC1	3
O=C([C@@H](F)O[C@]1(F)SCCC[C@H]1Cc1ncns1)N1CCCCC1	4
O=C([C@@H](F)O[C@@]1(F)SCCC[C@H]1Cc1ncns1)N1CCCCC1	22

C10H11NO2S (±1 kJ/mol)

isomer	relative enthalpy (kJ/mol)
CS/C(C)=C\c1ccc([N+](=O)[O-])cc1	0
CS/C(C)=C/c1ccc([N+](=O)[O-])cc1	3